Proton affinities (calculated, isolated molecules, 298.15 K, ±2 kJ/mol):

**CSc1ccncc1[N+](=O)[O-]**

ion formed                  atom  proton affinity (kJ/mol)
CSc1cc[nH+]cc1[N+](=O)[O-]  N     908
C[SH+]c1ccncc1[N+](=O)[O-]  S     805

**COC(=S)CCF**

ion formed      atom  proton affinity (kJ/mol)
COC(=[SH+])CCF  S     848
C[OH+]C(=S)CCF  O     761

**N#Cc1conn1**

ion formed      atom  proton affinity (kJ/mol)
N#Cc1con[nH+]1  N     730
N#Cc1co[nH+]n1  N     705

**SC1CCCC1Cc1ccccc1**

ion formed              atom  proton affinity (kJ/mol)
[SH2+]C1CCCC1Cc1ccccc1  S     855